Enthalpies of isomers of C3H6BFO3, calculated (isolated molecules, 298.15 K, ±0.18 kcal/mol):

isomer: ΔH relative to the lowest isomer listed (kcal/mol)
- OB(O)C/C(O)=C/F: 0.0
- OB(O)C/C(O)=C\F: 4.4